Reaction thermochemistry, computed (gas phase, 298.15 K, ±0.4 to 1 kcal/mol)

reaction	type	ΔH (kcal/mol)
[SiH3]C1CCCCC1 (silylcyclohexane) + ClCl (chlorine) -> [SiH3]C1CCCC(Cl)C1 + Cl (hydrogen chloride)	chlorination of a saturated carbon	-32.5
[SiH3]C1CCCCC1 (silylcyclohexane) + ClCl (chlorine) -> [SiH3]C1(Cl)CCCCC1 + Cl (hydrogen chloride)	chlorination of a saturated carbon	-31.7
CC(=O)C(=NO)c1cc[nH]n1 + ClCl (chlorine) -> CC(=O)C(=NO)c1cc(Cl)[nH]n1 + Cl (hydrogen chloride)	chlorination of the aromatic ring	-25.3
CC(=O)C(=NO)c1cc[nH]n1 + ClCl (chlorine) -> O=C(CCl)C(=NO)c1cc[nH]n1 + Cl (hydrogen chloride)	chlorination of a saturated carbon	-24.3
CC(=O)C(=NO)c1cc[nH]n1 + ClCl (chlorine) -> CC(=O)C(=NO)c1n[nH]cc1Cl + Cl (hydrogen chloride)	chlorination of the aromatic ring	-20.6
CC(=O)C(=NO)c1cc[nH]n1 + CN (methylamine) -> CN=C(C)C(=NO)c1cc[nH]n1 + O (water)	imine formation with methylamine	0.4
COC1CCC1 (methoxycyclobutane) + [H][H] (hydrogen) -> CCC(C)OC	opening of the four-membered ring with hydrogen	-34.9
COC1CCC1 (methoxycyclobutane) + ClCl (chlorine) -> COC1CC(Cl)C1 + Cl (hydrogen chloride)	chlorination of a saturated carbon	-31.2
COC1CCC1 (methoxycyclobutane) + ClCl (chlorine) -> COC1CCC1Cl + Cl (hydrogen chloride)	chlorination of a saturated carbon	-32.4
COC1CCC1 (methoxycyclobutane) + [H][H] (hydrogen) -> CCCCOC	opening of the four-membered ring with hydrogen	-31.9
ClCc1cccc(Oc2ccccc2)c1 + ClCl (chlorine) -> ClCc1cc(Oc2ccccc2)ccc1Cl + Cl (hydrogen chloride)	chlorination of the aromatic ring	-28.6
ClCc1cccc(Oc2ccccc2)c1 + C (methane) -> CCl (chloromethane) + Cc1cccc(Oc2ccccc2)c1	exchange of groups with methane	3.2
ClCc1cccc(Oc2ccccc2)c1 + ClCl (chlorine) -> ClCc1cccc(Oc2ccccc2)c1Cl + Cl (hydrogen chloride)	chlorination of the aromatic ring	-27.6
ClCc1cccc(Oc2ccccc2)c1 + O[N+](=O)[O-] (nitric acid) -> O=[N+]([O-])c1cc(CCl)cc(Oc2ccccc2)c1 + O (water)	nitration of the aromatic ring with nitric acid	-29.5
CSCOc1cccc(-c2ccccc2)c1 + ClCl (chlorine) -> CSC(Cl)Oc1cccc(-c2ccccc2)c1 + Cl (hydrogen chloride)	chlorination of a saturated carbon	-28.4
CSCOc1cccc(-c2ccccc2)c1 + ClCl (chlorine) -> CSCOc1cc(Cl)cc(-c2ccccc2)c1 + Cl (hydrogen chloride)	chlorination of the aromatic ring	-29.4
CSCOc1cccc(-c2ccccc2)c1 + O[N+](=O)[O-] (nitric acid) -> CSCOc1cccc(-c2ccccc2[N+](=O)[O-])c1 + O (water)	nitration of the aromatic ring with nitric acid	-25.7
CSCOc1cccc(-c2ccccc2)c1 + O[N+](=O)[O-] (nitric acid) -> CSCOc1cc(-c2ccccc2)cc([N+](=O)[O-])c1 + O (water)	nitration of the aromatic ring with nitric acid	-29.4
c1ccc(-c2ccc3nc[nH]c3c2)cc1 + ClCl (chlorine) -> Clc1nc2ccc(-c3ccccc3)cc2[nH]1 + Cl (hydrogen chloride)	chlorination of the aromatic ring	-28.1
c1ccc(-c2ccc3nc[nH]c3c2)cc1 + O[N+](=O)[O-] (nitric acid) -> O=[N+]([O-])c1ccccc1-c1ccc2nc[nH]c2c1 + O (water)	nitration of the aromatic ring with nitric acid	-26.0
c1ccc(-c2ccc3nc[nH]c3c2)cc1 + ClCl (chlorine) -> Clc1cc(-c2ccccc2)cc2[nH]cnc12 + Cl (hydrogen chloride)	chlorination of the aromatic ring	-28.2
c1ccc(-c2ccc3nc[nH]c3c2)cc1 + O[N+](=O)[O-] (nitric acid) -> O=[N+]([O-])c1c(-c2ccccc2)ccc2nc[nH]c12 + O (water)	nitration of the aromatic ring with nitric acid	-28.0